**Vibrations (computed, gas phase, harmonic)**

OCC[C@H]1CCC=C[C@H]1CO, C9H16O2:

Vibrational wavenumbers, cm⁻¹: 54, 84, 101, 138, 179, 197, 249, 271, 310, 335, 362, 415, 434, 458, 498, 541, 646, 706, 762, 781, 848, 889, 893, 917, 952, 987, 999, 1002, 1045, 1059, 1085, 1097, 1114, 1121, 1144, 1168, 1200, 1207, 1229, 1266, 1281, 1310, 1331, 1346, 1372, 1378, 1380, 1395, 1399, 1417, 1421, 1430, 1441, 1483, 1487, 1506, 1521, 1524, 1700, 2998, 3008, 3012, 3014, 3022, 3024, 3038, 3060, 3062, 3095, 3100, 3108, 3137, 3163, 3797, 3838
Zero-point energy: 152.0 kcal/mol
Entropy at 298.15 K (vibrations below 60 cm^-1 counted as 60): 436.5 J/(mol K)
Rotational constants (GHz): 1.507, 0.802, 0.680

c1ncc2c(n1)CCO2, C6H6N2O:

Vibrational wavenumbers, cm⁻¹: 116, 183, 274, 416, 424, 553, 565, 624, 685, 747, 801, 853, 888, 920, 964, 976, 1012, 1079, 1116, 1184, 1206, 1219, 1247, 1280, 1309, 1332, 1393, 1440, 1485, 1495, 1530, 1623, 1635, 3065, 3067, 3130, 3152, 3195, 3202
Zero-point energy: 73.5 kcal/mol
Entropy at 298.15 K (vibrations below 60 cm^-1 counted as 60): 338.0 J/(mol K)
Rotational constants (GHz): 3.843, 1.630, 1.165

Nc1ccc(C/C(=N/O)c2ccncc2)cc1, C13H13N3O:

Vibrational wavenumbers, cm⁻¹: 18, 24, 27, 54, 96, 154, 183, 214, 275, 282, 290, 330, 366, 379, 404, 410, 416, 468, 490, 512, 539, 616, 634, 653, 673, 685, 735, 752, 766, 786, 829, 835, 853, 863, 885, 923, 952, 972, 980, 993, 1002, 1008, 1034, 1089, 1092, 1102, 1112, 1144, 1191, 1199, 1230, 1242, 1250, 1305, 1315, 1322, 1347, 1356, 1359, 1393, 1441, 1472, 1476, 1530, 1559, 1599, 1635, 1644, 1657, 1675, 1701, 3050, 3109, 3165, 3166, 3172, 3176, 3181, 3184, 3194, 3215, 3566, 3668, 3842
Zero-point energy: 150.8 kcal/mol
Entropy at 298.15 K (vibrations below 60 cm^-1 counted as 60): 510.6 J/(mol K)
Rotational constants (GHz): 0.695, 0.323, 0.268

Nc1ccc(C/C(=N\O)c2ccncc2)cc1, C13H13N3O:

Vibrational wavenumbers, cm⁻¹: 24, 28, 42, 82, 124, 138, 185, 230, 274, 296, 314, 354, 380, 385, 398, 416, 421, 461, 469, 506, 543, 622, 642, 652, 660, 679, 718, 753, 787, 799, 829, 836, 849, 862, 888, 937, 949, 971, 984, 985, 1006, 1009, 1034, 1090, 1093, 1100, 1114, 1145, 1200, 1205, 1228, 1244, 1256, 1303, 1309, 1318, 1348, 1359, 1368, 1417, 1440, 1472, 1490, 1534, 1559, 1596, 1633, 1644, 1657, 1675, 1681, 3063, 3116, 3161, 3171, 3173, 3176, 3180, 3190, 3210, 3220, 3567, 3670, 3837
Zero-point energy: 151.1 kcal/mol
Entropy at 298.15 K (vibrations below 60 cm^-1 counted as 60): 505.5 J/(mol K)
Rotational constants (GHz): 0.729, 0.293, 0.236

CC(C)c1ccc(-c2ccc(Cl)cc2)[nH]1, C13H14ClN:

Vibrational wavenumbers, cm⁻¹: 28, 39, 62, 77, 132, 170, 211, 237, 239, 276, 287, 337, 357, 391, 413, 438, 480, 491, 516, 536, 623, 639, 666, 696, 724, 747, 788, 833, 843, 857, 894, 932, 944, 958, 978, 979, 996, 1032, 1060, 1079, 1109, 1123, 1124, 1143, 1180, 1199, 1239, 1262, 1296, 1323, 1327, 1347, 1364, 1400, 1413, 1422, 1450, 1470, 1493, 1499, 1508, 1510, 1520, 1560, 1609, 1630, 1654, 3002, 3032, 3038, 3109, 3112, 3116, 3123, 3177, 3193, 3212, 3214, 3246, 3261, 3669
Zero-point energy: 149.6 kcal/mol
Entropy at 298.15 K (vibrations below 60 cm^-1 counted as 60): 495.3 J/(mol K)
Rotational constants (GHz): 1.920, 0.196, 0.180